## Conformers, calculated (isolated molecules, atoms numbered as in the SMILES, hydrogens last, machine-learned potential, ±0.1 kcal/mol)

### C[C@@H]1CN[C@@H](C(=O)O)C[C@H]([N+](=O)[O-])C1

conformer	shape	ΔE (kcal/mol)
1	N4-C5-C6-O7 -8°; C5-C6-O8-H23 179°; C9-C10-N11-O12 -73°; hydrogen bond N4-H···O7 2.17 Å	0.00
2	N4-C5-C6-O7 22°; C5-C6-O8-H23 -177°; C9-C10-N11-O12 129°; hydrogen bond N4-H···O7 2.18 Å	1.24
3	N4-C5-C6-O7 -172°; C5-C6-O8-H23 -2°; C9-C10-N11-O12 -34°; hydrogen bond O8-H···N4 1.88 Å	1.44
4	N4-C5-C6-O7 122°; C5-C6-O8-H23 178°; C9-C10-N11-O12 -35°	1.58
5	N4-C5-C6-O7 158°; C5-C6-O8-H23 6°; C9-C10-N11-O12 -55°; hydrogen bond O8-H···N4 1.93 Å	1.85

### C[C@@H]1CN[C@H](C(=O)O)C[C@H]([N+](=O)[O-])C1

conformer	shape	ΔE (kcal/mol)
1	N4-C5-C6-O7 1°; C5-C6-O8-H23 -179°; C9-C10-N11-O12 136°	0.00
2	N4-C5-C6-O7 -169°; C5-C6-O8-H23 -3°; C9-C10-N11-O12 -65°; hydrogen bond O8-H···N4 1.90 Å	0.42
3	N4-C5-C6-O7 16°; C5-C6-O8-H23 -177°; C9-C10-N11-O12 -63°	0.85
4	N4-C5-C6-O7 6°; C5-C6-O8-H23 -179°; C9-C10-N11-O12 -70°; hydrogen bond N4-H···O7 2.16 Å	1.08
5	N4-C5-C6-O7 -100°; C5-C6-O8-H23 -176°; C9-C10-N11-O12 -44°	1.14

### CC(=O)CC[C@@](O)(C#N)c1ccncc1

conformer	shape	ΔE (kcal/mol)
1	C1-C2-C4-C5 166°; C2-C4-C5-C6 70°; C4-C5-C6-O7 -80°; C5-C6-O7-H23 36°; C5-C6-C10-C11 -80°; hydrogen bond O7-H···O3 1.75 Å	0.00
2	C1-C2-C4-C5 -167°; C2-C4-C5-C6 -86°; C4-C5-C6-O7 55°; C5-C6-O7-H23 23°; C5-C6-C10-C11 -71°; hydrogen bond O7-H···O3 1.88 Å	0.71
3	C1-C2-C4-C5 -177°; C2-C4-C5-C6 -179°; C4-C5-C6-O7 -59°; C5-C6-O7-H23 -178°; C5-C6-C10-C11 82°	2.44

### C=C[C@@H](C#CC)S/C=C/S(C)(=O)=O

conformer	shape	ΔE (kcal/mol)
1	C1-C2-C3-C4 -7°; C2-C3-S7-C8 -68°; C3-S7-C8-C9 -178°; C8-C9-S10-C11 111°	0.00
2	C1-C2-C3-C4 -6°; C2-C3-S7-C8 -65°; C3-S7-C8-C9 -176°; C8-C9-S10-C11 -112°	0.19
3	C1-C2-C3-C4 129°; C2-C3-S7-C8 62°; C3-S7-C8-C9 173°; C8-C9-S10-C11 -109°	0.81
4	C1-C2-C3-C4 128°; C2-C3-S7-C8 62°; C3-S7-C8-C9 -180°; C8-C9-S10-C11 114°	0.96
5	C1-C2-C3-C4 -5°; C2-C3-S7-C8 171°; C3-S7-C8-C9 -180°; C8-C9-S10-C11 111°	1.24

### C=C[C@@H](C#CC)S/C=C\S(C)(=O)=O

conformer	shape	ΔE (kcal/mol)
1	C1-C2-C3-C4 -5°; C2-C3-S7-C8 -66°; C3-S7-C8-C9 -169°; C8-C9-S10-C11 86°	0.00
2	C1-C2-C3-C4 126°; C2-C3-S7-C8 62°; C3-S7-C8-C9 -171°; C8-C9-S10-C11 83°	1.39
3	C1-C2-C3-C4 129°; C2-C3-S7-C8 -171°; C3-S7-C8-C9 -166°; C8-C9-S10-C11 80°	1.67
4	C1-C2-C3-C4 131°; C2-C3-S7-C8 -174°; C3-S7-C8-C9 171°; C8-C9-S10-C11 -82°	1.91
5	C1-C2-C3-C4 122°; C2-C3-S7-C8 -77°; C3-S7-C8-C9 -173°; C8-C9-S10-C11 84°	2.26

### ClC/N=C\C1CCC1

conformer	shape	ΔE (kcal/mol)
1	Cl1-C2-N3-C4 69°; N3-C4-C5-C6 146°	0.00
2	Cl1-C2-N3-C4 63°; N3-C4-C5-C6 52°	0.88
3	Cl1-C2-N3-C4 -174°; N3-C4-C5-C6 180°	1.78

18
ClC/N=C\C1CCC1 conformer 1, 0.00 kcal/mol
Cl 0.705 0.482 -2.950
C -0.762 -0.510 -2.635
N -0.509 -1.589 -1.712
C -0.266 -1.300 -0.495
C -0.146 0.029 0.165
C -0.634 0.146 1.630
C 0.593 1.033 1.927
C 1.266 0.429 0.676
H -1.529 0.176 -2.281
H -1.043 -0.919 -3.597
H -0.097 -2.153 0.163
H -0.554 0.833 -0.446
H -0.553 -0.817 2.135
H -1.628 0.555 1.798
H 0.364 2.087 1.780
H 1.092 0.906 2.884
H 1.847 -0.459 0.930
H 1.855 1.072 0.028

18
ClC/N=C\C1CCC1 conformer 2, 0.88 kcal/mol
Cl -1.885 1.922 1.447
C -0.185 1.639 1.973
N 0.093 0.269 2.322
C 0.002 -0.633 1.426
C -0.370 -0.505 -0.017
C 0.359 0.523 -0.925
C 0.319 -0.531 -2.051
C 0.113 -1.617 -0.975
H 0.449 1.996 1.165
H -0.060 2.262 2.850
H 0.244 -1.642 1.760
H -1.449 -0.367 -0.106
H -0.129 1.479 -1.096
H 1.381 0.688 -0.581
H -0.571 -0.412 -2.666
H 1.190 -0.616 -2.695
H 1.068 -2.024 -0.640
H -0.570 -2.435 -1.190

18
ClC/N=C\C1CCC1 conformer 3, 1.78 kcal/mol
Cl 2.536 -0.236 -3.510
C 1.549 -0.028 -2.041
N 0.233 -0.572 -2.241
C -0.611 -0.389 -1.305
C -0.384 0.312 -0.003
C -1.559 0.419 0.990
C -0.563 0.161 2.139
C 0.412 -0.441 1.105
H 2.075 -0.545 -1.242
H 1.531 1.042 -1.836
H -1.600 -0.818 -1.464
H 0.067 1.293 -0.172
H -2.240 -0.424 0.863
H -2.134 1.342 1.001
H -0.886 -0.476 2.958
H -0.177 1.095 2.545
H 0.279 -1.518 1.008
H 1.471 -0.217 1.206